Calculated geometry and vibrations of CN(C)[C@H]1[C@@H](CN)[C@]1(C)C#C[C@@H]1CCCOC1, C14H24N2O (gas phase, Å, at the energy minimum):

Vibrational wavenumbers, cm⁻¹: 4, 34, 37, 90, 103, 107, 121, 152, 162, 190, 212, 229, 241, 248, 252, 262, 276, 281, 350, 360, 386, 401, 407, 439, 455, 487, 510, 547, 555, 577, 612, 721, 812, 830, 849, 871, 879, 891, 910, 936, 954, 984, 992, 1007, 1046, 1052, 1059, 1071, 1088, 1102, 1112, 1117, 1126, 1127, 1144, 1148, 1177, 1195, 1203, 1222, 1245, 1253, 1286, 1299, 1310, 1320, 1321, 1324, 1332, 1341, 1366, 1370, 1384, 1404, 1406, 1420, 1431, 1444, 1463, 1483, 1484, 1492, 1495, 1500, 1500, 1506, 1510, 1513, 1514, 1520, 1528, 1658, 2298, 2945, 2951, 2979, 2984, 2985, 3027, 3038, 3040, 3043, 3046, 3075, 3078, 3087, 3095, 3103, 3110, 3110, 3117, 3128, 3134, 3145, 3147, 3495, 3581
Zero-point energy: 962.2 kJ/mol
Entropy at 298.15 K (vibrations below 60 cm^-1 counted as 60): 576.6 J/(mol K)
Rotational constants (GHz): 0.871, 0.179, 0.168

41
C14H24N2O
C -1.9178 1.7736 -2.5853
N -0.6919 1.0882 -2.9602
C -0.9089 0.2481 -4.1307
C -0.2100 0.3025 -1.8690
C 1.2555 -0.0088 -1.7800
C 2.2342 0.4596 -2.8219
N 2.4678 -0.6152 -3.7921
C 0.6367 0.9773 -0.8003
C 0.9653 2.4501 -0.9144
C 0.4530 0.4996 0.5500
C 0.3080 0.1057 1.6843
C 0.0798 -0.3876 3.0406
C 0.2262 -1.9106 3.1287
C -0.1442 -2.3865 4.5283
C -1.5132 -1.8562 4.9145
O -1.5582 -0.4414 4.8396
C -1.3164 0.0123 3.5247
H -1.7324 2.4193 -1.7291
H -2.7212 1.0695 -2.3208
H -2.2603 2.3864 -3.4180
H 0.0187 -0.2562 -4.3928
H -1.6849 -0.5115 -3.9504
H -1.2297 0.8704 -4.9653
H -0.8893 -0.4670 -1.4979
H 1.4960 -0.9724 -1.3469
H 1.8177 1.3098 -3.3584
H 3.1517 0.7959 -2.3248
H 3.1311 -0.3103 -4.4926
H 2.8885 -1.4107 -3.3288
H 0.9120 2.7784 -1.9489
H 0.2576 3.0361 -0.3290
H 1.9640 2.6484 -0.5259
H 0.8049 0.0726 3.7178
H -0.4432 -2.3644 2.3926
H 1.2420 -2.2037 2.8650
H -0.1465 -3.4768 4.5763
H 0.5895 -2.0246 5.2514
H -2.2792 -2.2801 4.2513
H -1.7668 -2.1130 5.9405
H -1.4211 1.0946 3.5415
H -2.0649 -0.4015 2.8362